Computed bond dissociation enthalpies (gas phase, 298.15 K, some bonds left out, ±2 kJ/mol)

Nc1ncncc1NO

| bond | radicals formed | bond dissociation enthalpy (kJ/mol) |
| --- | --- | --- |
| N-O | [NH]c1cncnc1N + hydroxyl radical, [OH] | 186 |
| O-H | Nc1ncncc1N[O] + hydrogen atom, [H] | 295 |
| N-H | Nc1ncncc1[N]O + hydrogen atom, [H] | 301 |
| C-N | Nc1[c]cncn1 + [NH]O | 354 |
| C-N | amino radical, [NH2] + ONc1[c]ncnc1 | 446 |
| C-H | Nc1ncn[c]c1NO + hydrogen atom, [H] | 450 |
| C-H | Nc1n[c]ncc1NO + hydrogen atom, [H] | 457 |

Nc1ncnn1C(F)F

| bond | radicals formed | bond dissociation enthalpy (kJ/mol) |
| --- | --- | --- |
| C-N | NC1=NC=N[N]1 + F[CH]F | 353 |
| N-H | [NH]c1ncnn1C(F)F + hydrogen atom, [H] | 397 |
| C-H | Nc1ncnn1[C](F)F + hydrogen atom, [H] | 437 |
| C-N | amino radical, [NH2] + FC(F)n1[c]ncn1 | 484 |
| C-F | Nc1ncnn1[CH]F + fluorine atom, [F] | 496 |
| C-H | Nc1n[c]nn1C(F)F + hydrogen atom, [H] | 496 |